**Computed isomers of C11H16FN7O3 (isolated molecules, 298.15 K, machine-learned potential, ±1.3 kJ/mol)**

| isomer | ΔH relative to the lowest isomer listed (kJ/mol) |
| --- | --- |
| CCN(C(=O)N[C@@H]1C[C@H](F)NCN1)c1cnc(C(=O)O)nn1 | 0 |
| CCN(C(=O)N[C@@H]1C[C@@H](F)NCN1)c1cnc(C(=O)O)nn1 | 12 |